## Tautomeric equilibria, calculated (gas phase, 298.15 K, ±0.6 kcal/mol)

tautomer A,tautomer B,ΔH (A to B) (kcal/mol),ΔG (A to B) (kcal/mol),B at equilibrium (%)
CC(O)=NCCN=[N+]=[N-],CC(=O)NCCN=[N+]=[N-],-12.8,-13.1,>99
C=C(O)NCCN=[N+]=[N-],CC(=O)NCCN=[N+]=[N-],-25.3,-26.0,>99
N#CC=C(O)Cc1ccc(C(F)(F)F)cc1,N#CCC(=O)Cc1ccc(C(F)(F)F)cc1,-3.3,-3.7,>99
N#CCC(O)=Cc1ccc(C(F)(F)F)cc1,N#CCC(=O)Cc1ccc(C(F)(F)F)cc1,-6.8,-7.2,>99